Enthalpies of isomers (calculated, gas phase, 298.15 K)

**C12H20O2 (±0.2 kcal/mol)**

isomer,relative enthalpy (kcal/mol)
CC(=O)[C@@H]1CCC[C@@H]2COCCC[C@H]21,0.0
CC(=O)[C@@H]1CCC[C@@H]2COCCC[C@@H]21,1.6
CC(=O)[C@@H]1CCC[C@H]2COCCC[C@@H]21,2.3
CC(=O)[C@@H]1CCC[C@H]2COCCC[C@H]21,2.5

**C6H10FN (±0.18 kcal/mol)**

isomer,relative enthalpy (kcal/mol)
C=C[C@@H](F)N/C=C\C,0.0
C=C[C@@H](F)N/C=C/C,0.0

**C12H9NO3 (±0.3 kcal/mol)**

isomer,relative enthalpy (kcal/mol)
C#CCC(=O)/C=C/c1ccc([N+](=O)[O-])cc1,0.0
C#CCC(=O)/C=C\c1ccc([N+](=O)[O-])cc1,5.2

**C7H11NO2 (±0.2 kcal/mol)**

isomer,relative enthalpy (kcal/mol)
C=CC/N=C/COC(C)=O,0.0
C=CC/N=C\COC(C)=O,4.1

**C8H11NO (±0.5 kcal/mol)**

isomer,relative enthalpy (kcal/mol)
CC[C@@H]1N[C@H]1c1ccco1,0.0
Cc1cc(C2CCC2)no1,7.6
CC(=O)NCC#CC1CC1,11.8

**C10H21NO (±0.2 kcal/mol)**

isomer,relative enthalpy (kcal/mol)
CC[C@@H]1CCCN[C@@H](CO)CC1,0.0
CC[C@@H]1CCCN[C@H](CO)CC1,0.2

**C13H24F3N3O2 (±0.9 kcal/mol)**

isomer,relative enthalpy (kcal/mol)
C[C@@H]1CCC[C@@](O)(N(C)C)C[C@@]2(OC(F)(F)F)CNN[C@@H]12,0.0
CN(C)[C@@H]1C[C@]2(C(F)(F)F)OCCC[C@@]2(NN)[C@H]1CCO,10.0

**C6H9ClO2 (±0.19 kcal/mol)**

isomer,relative enthalpy (kcal/mol)
O=C1CC[C@@H](O)C[C@@H]1Cl,0.0
O=C1CC[C@@H](O)C[C@H]1Cl,0.5